Computed conformers (gas phase, atoms numbered as in the SMILES, hydrogens last, ±0.4 kJ/mol)

CC(=O)OCC(=O)c1cccc(C=O)c1

{"conformer": "1", "shape": "C1-C2-O4-C5 -174°; C2-O4-C5-C6 74°; O4-C5-C6-O7 1°; C5-C6-C8-C9 176°; C11-C12-C13-O14 179°", "relative_energy_kj_per_mol": 0.00}
{"conformer": "2", "shape": "C1-C2-O4-C5 -172°; C2-O4-C5-C6 75°; O4-C5-C6-O7 0°; C5-C6-C8-C9 1°; C11-C12-C13-O14 -1°", "relative_energy_kj_per_mol": 0.86}
{"conformer": "3", "shape": "C1-C2-O4-C5 -176°; C2-O4-C5-C6 75°; O4-C5-C6-O7 1°; C5-C6-C8-C9 177°; C11-C12-C13-O14 179°", "relative_energy_kj_per_mol": 1.57}
{"conformer": "4", "shape": "C1-C2-O4-C5 -179°; C2-O4-C5-C6 60°; O4-C5-C6-O7 -154°; C5-C6-C8-C9 -159°; C11-C12-C13-O14 177°", "relative_energy_kj_per_mol": 4.08}
{"conformer": "5", "shape": "C1-C2-O4-C5 -179°; C2-O4-C5-C6 60°; O4-C5-C6-O7 -152°; C5-C6-C8-C9 26°; C11-C12-C13-O14 0°", "relative_energy_kj_per_mol": 5.35}

CC(=O)OCC(=O)c1cccc(Cl)c1

{"conformer": "1", "shape": "C1-C2-O4-C5 -172°; C2-O4-C5-C6 75°; O4-C5-C6-O7 -1°; C5-C6-C8-C9 1°", "relative_energy_kj_per_mol": 0.00}
{"conformer": "2", "shape": "C1-C2-O4-C5 178°; C2-O4-C5-C6 -60°; O4-C5-C6-O7 152°; C5-C6-C8-C9 157°", "relative_energy_kj_per_mol": 3.87}
{"conformer": "3", "shape": "C1-C2-O4-C5 -179°; C2-O4-C5-C6 60°; O4-C5-C6-O7 -151°; C5-C6-C8-C9 26°", "relative_energy_kj_per_mol": 5.19}
{"conformer": "4", "shape": "C1-C2-O4-C5 180°; C2-O4-C5-C6 126°; O4-C5-C6-O7 121°; C5-C6-C8-C9 -20°", "relative_energy_kj_per_mol": 5.40}